Computed vibrations (gas phase, harmonic):

**CC(=O)CNC(=O)[C@H](N)S, C5H10N2O2S**

Vibrational wavenumbers, cm⁻¹: 22, 31, 56, 84, 93, 163, 227, 250, 264, 291, 307, 357, 409, 463, 518, 550, 609, 661, 725, 796, 831, 863, 865, 920, 951, 1010, 1092, 1124, 1164, 1190, 1214, 1240, 1248, 1259, 1383, 1406, 1418, 1473, 1486, 1492, 1551, 1667, 1730, 1781, 2693, 3026, 3049, 3066, 3080, 3120, 3169, 3508, 3587, 3603
Zero-point energy: 414 kJ/mol
Entropy at 298.15 K (vibrations below 60 cm^-1 counted as 60): 459.5 J/(mol K)
Rotational constants (GHz): 2.684, 0.496, 0.439

**CC(=O)CNC(=O)[C@H](N)c1ccncc1, C10H13N3O2**

Vibrational wavenumbers, cm⁻¹: 15, 30, 41, 60, 75, 98, 103, 170, 227, 233, 247, 270, 301, 373, 385, 417, 462, 484, 522, 594, 614, 636, 668, 678, 736, 771, 815, 843, 860, 868, 892, 929, 953, 984, 1006, 1008, 1015, 1091, 1091, 1100, 1119, 1146, 1178, 1216, 1226, 1244, 1252, 1256, 1282, 1338, 1356, 1386, 1388, 1410, 1445, 1473, 1486, 1492, 1530, 1548, 1611, 1645, 1660, 1740, 1782, 3028, 3034, 3048, 3056, 3120, 3168, 3172, 3176, 3202, 3208, 3505, 3584, 3591
Zero-point energy: 597 kJ/mol
Entropy at 298.15 K (vibrations below 60 cm^-1 counted as 60): 518.0 J/(mol K)
Rotational constants (GHz): 1.073, 0.302, 0.291

**CC(=O)N[C@H](N)C(=O)NCBr, C5H10BrN3O2**

Vibrational wavenumbers, cm⁻¹: 29, 45, 65, 78, 103, 143, 194, 225, 239, 278, 317, 359, 380, 466, 495, 532, 594, 616, 645, 682, 781, 799, 838, 862, 994, 1000, 1015, 1065, 1097, 1140, 1145, 1229, 1246, 1269, 1289, 1307, 1368, 1409, 1424, 1478, 1481, 1488, 1542, 1595, 1653, 1704, 1768, 3060, 3062, 3137, 3146, 3151, 3219, 3425, 3505, 3630, 3638
Zero-point energy: 439 kJ/mol
Entropy at 298.15 K (vibrations below 60 cm^-1 counted as 60): 474.3 J/(mol K)
Rotational constants (GHz): 1.013, 0.494, 0.381

**CC(=O)N[C@H](N)C(=O)NCC(C)C, C8H17N3O2**

Vibrational wavenumbers, cm⁻¹: 32, 38, 42, 55, 79, 95, 117, 154, 214, 229, 246, 254, 277, 313, 347, 375, 389, 417, 480, 496, 546, 559, 580, 647, 655, 702, 776, 834, 866, 925, 933, 949, 968, 984, 988, 1021, 1061, 1074, 1136, 1160, 1176, 1194, 1208, 1212, 1257, 1267, 1308, 1336, 1371, 1380, 1405, 1406, 1410, 1418, 1427, 1482, 1485, 1492, 1493, 1500, 1511, 1517, 1534, 1584, 1674, 1729, 1742, 3016, 3029, 3035, 3038, 3047, 3060, 3101, 3107, 3112, 3116, 3118, 3142, 3153, 3493, 3576, 3591, 3595
Zero-point energy: 687 kJ/mol
Entropy at 298.15 K (vibrations below 60 cm^-1 counted as 60): 522.9 J/(mol K)
Rotational constants (GHz): 2.120, 0.305, 0.292